Geometry, calculated (isolated molecules, Å, at the energy minimum):

COC/C(=N/CCl)OC, C5H10ClNO2:

Rotational constants (GHz): 1.914, 0.872, 0.758

19
COC/C(=N/CCl)OC C5H10ClNO2
C 2.231 0.130 -0.890
O 1.155 0.988 -1.238
C 0.403 1.380 -0.111
C -0.329 0.217 0.511
N -0.006 -0.160 1.684
C -0.720 -1.285 2.223
Cl -0.056 -2.831 1.586
O -1.260 -0.438 -0.206
C -1.737 0.139 -1.425
H 1.874 -0.811 -0.467
H 2.780 -0.066 -1.805
H 2.889 0.613 -0.163
H 1.040 1.803 0.667
H -0.295 2.141 -0.456
H -0.574 -1.325 3.295
H -1.778 -1.286 1.970
H -2.286 1.058 -1.222
H -0.917 0.331 -2.111
H -2.413 -0.598 -1.843

COC/C(=N/CF)OC, C5H10FNO2:

Rotational constants (GHz): 2.305, 0.982, 0.768

19
COC/C(=N/CF)OC C5H10FNO2
C -1.704 -1.764 0.144
O -1.096 -1.082 1.227
C 0.291 -0.904 1.029
C 0.592 0.068 -0.084
N 1.169 -0.337 -1.136
C 1.418 0.632 -2.156
F 2.082 0.014 -3.192
O 0.195 1.360 0.030
C -0.252 1.832 1.304
H -1.233 -2.737 -0.013
H -2.748 -1.903 0.409
H -1.636 -1.190 -0.782
H 0.693 -0.547 1.976
H 0.779 -1.843 0.765
H 2.050 1.445 -1.796
H 0.488 1.039 -2.556
H -1.064 1.219 1.685
H -0.598 2.846 1.132
H 0.573 1.851 2.014

COC/C(=N\CF)OC, C5H10FNO2:

Rotational constants (GHz): 1.523, 1.429, 0.839

19
COC/C(=N\CF)OC C5H10FNO2
C -0.604 -1.793 -1.451
O -0.053 -0.571 -1.904
C -0.599 0.531 -1.224
C -0.189 0.575 0.234
N 0.961 0.382 0.723
C 2.067 0.119 -0.139
F 3.218 0.473 0.535
O -1.242 0.862 1.019
C -0.949 0.991 2.411
H -0.384 -1.960 -0.392
H -0.153 -2.584 -2.041
H -1.688 -1.805 -1.593
H -0.223 1.424 -1.724
H -1.690 0.533 -1.278
H 2.051 0.695 -1.065
H 2.139 -0.944 -0.367
H -1.895 1.229 2.884
H -0.544 0.059 2.798
H -0.222 1.782 2.574

COC/C(=N\CO)OC, C5H11NO3:

Rotational constants (GHz): 2.054, 1.323, 0.963

20
COC/C(=N\CO)OC C5H11NO3
C 1.549 1.422 -1.075
O 0.679 0.524 -1.740
C 0.601 -0.727 -1.087
C -0.045 -0.643 0.285
N -1.053 0.004 0.680
C -1.879 0.812 -0.195
O -2.025 0.385 -1.526
O 0.662 -1.413 1.144
C 0.136 -1.500 2.466
H 1.194 1.640 -0.065
H 2.557 1.005 -1.017
H 1.568 2.337 -1.658
H 1.599 -1.152 -0.961
H 0.012 -1.379 -1.726
H -1.503 1.839 -0.148
H -2.879 0.801 0.230
H -1.215 0.631 -1.986
H 0.786 -2.193 2.990
H -0.887 -1.867 2.444
H 0.145 -0.524 2.946

COC/C(=N\CS)OC, C5H11NO2S:

Rotational constants (GHz): 1.635, 1.044, 0.765

20
COC/C(=N\CS)OC C5H11NO2S
C -2.180 0.931 0.268
O -1.531 0.217 1.305
C -0.950 -0.974 0.839
C 0.202 -0.736 -0.120
N 1.234 -0.018 0.046
C 1.401 0.684 1.298
S 0.980 2.445 1.159
O 0.011 -1.417 -1.266
C 1.050 -1.291 -2.236
H -2.637 1.802 0.725
H -1.467 1.262 -0.490
H -2.951 0.313 -0.201
H -0.586 -1.507 1.717
H -1.687 -1.602 0.332
H 0.773 0.320 2.111
H 2.443 0.607 1.596
H 1.999 2.764 0.353
H 1.996 -1.637 -1.826
H 1.161 -0.253 -2.539
H 0.741 -1.909 -3.072

COC/C(=N/C[N+](=O)[O-])OC, C5H10N2O4:

Rotational constants (GHz): 1.784, 0.724, 0.652

21
COC/C(=N/C[N+](=O)[O-])OC C5H10N2O4
C -0.773 -0.268 -2.387
O -1.367 -1.067 -1.371
C -1.690 -0.315 -0.225
C -0.461 0.177 0.499
N -0.253 1.433 0.578
C 0.934 1.835 1.263
N 2.191 1.628 0.434
O 3.220 2.026 0.955
O 2.107 1.102 -0.658
O 0.412 -0.706 1.008
C 0.064 -2.096 1.054
H 0.174 0.161 -2.057
H -1.447 0.541 -2.679
H -0.604 -0.924 -3.234
H -2.279 -0.968 0.418
H -2.280 0.568 -0.476
H 1.135 1.287 2.182
H 0.922 2.902 1.460
H 0.949 -2.599 1.427
H -0.193 -2.460 0.065
H -0.762 -2.257 1.745